# Molecules in contact, calculated (isolated molecules, best geometry found, against the relaxed molecules far apart, from a machine-learned potential, ±0.1 kcal/mol)

pair: interaction energy (kcal/mol)
C=COCS with CNC: -5.4

21
C=COCS and CNC, interaction energy -5.4 kcal/mol
C 0.162 -3.116 -0.404
C 0.017 -2.320 0.658
O 0.766 -1.241 0.997
C 1.839 -0.951 0.110
S 2.754 0.473 0.681
H -0.527 -3.937 -0.522
H 0.931 -2.988 -1.147
H -0.766 -2.477 1.386
H 1.446 -0.765 -0.889
H 2.528 -1.795 0.077
H 1.802 1.349 0.314
C -1.266 0.883 -0.921
N -0.453 1.524 0.101
C -1.000 2.813 0.493
H -0.899 -0.124 -1.109
H -1.195 1.453 -1.848
H -2.328 0.817 -0.649
H -0.405 0.913 0.907
H -0.410 3.234 1.304
H -2.048 2.758 0.814
H -0.947 3.496 -0.354